Computed vibrations (isolated molecules, harmonic):

CCOC(=O)OCCc1cccc(B(O)OC(N)=O)c1Cl, C12H15BClNO6

Harmonic vibrations (cm^-1): 10, 20, 22, 36, 52, 69, 73, 86, 98, 105, 131, 137, 166, 178, 197, 213, 256, 261, 275, 316, 326, 334, 358, 385, 427, 467, 476, 500, 533, 544, 570, 583, 640, 683, 720, 723, 755, 784, 791, 798, 805, 813, 822, 846, 868, 910, 945, 962, 978, 1000, 1052, 1058, 1074, 1083, 1089, 1121, 1135, 1150, 1162, 1179, 1190, 1222, 1251, 1274, 1299, 1308, 1316, 1327, 1336, 1348, 1405, 1408, 1427, 1441, 1446, 1452, 1495, 1495, 1503, 1507, 1508, 1531, 1619, 1624, 1631, 1784, 1792, 3054, 3069, 3070, 3085, 3114, 3122, 3136, 3145, 3153, 3176, 3195, 3210, 3610, 3637, 3778
Zero-point energy: 173.9 kcal/mol
Entropy at 298.15 K (vibrations below 60 cm^-1 counted as 60): 648.2 J/(mol K)
Rotational constants (GHz): 0.958, 0.089, 0.082

CCOC(=O)c1c(C(C)(C)C)noc1S(=O)(=O)CF, C11H16FNO5S

Harmonic vibrations (cm^-1): 23, 43, 50, 66, 72, 78, 84, 112, 140, 158, 184, 195, 223, 227, 235, 243, 267, 277, 288, 292, 294, 353, 355, 366, 386, 395, 420, 455, 493, 517, 558, 571, 635, 668, 743, 790, 800, 817, 842, 855, 894, 945, 956, 957, 962, 974, 1003, 1054, 1057, 1059, 1115, 1124, 1149, 1188, 1193, 1217, 1250, 1251, 1259, 1272, 1308, 1325, 1358, 1400, 1403, 1407, 1418, 1423, 1434, 1437, 1475, 1485, 1489, 1493, 1498, 1498, 1508, 1512, 1516, 1524, 1537, 1616, 1793, 3036, 3038, 3043, 3050, 3071, 3076, 3110, 3112, 3119, 3120, 3133, 3134, 3135, 3142, 3142, 3158
Zero-point energy: 171.4 kcal/mol
Entropy at 298.15 K (vibrations below 60 cm^-1 counted as 60): 616.5 J/(mol K)
Rotational constants (GHz): 0.467, 0.286, 0.212

CCOC(=O)c1cc(S)[nH]c1S(=O)(=O)N(C(C)=O)c1nnon1, C10H11N5O6S2

Harmonic vibrations (cm^-1): 12, 23, 33, 52, 70, 74, 89, 100, 116, 120, 130, 139, 153, 183, 193, 209, 218, 223, 257, 282, 310, 323, 347, 351, 358, 375, 386, 412, 457, 472, 547, 565, 586, 595, 614, 618, 633, 651, 663, 670, 688, 745, 784, 793, 851, 864, 889, 892, 957, 962, 983, 1009, 1029, 1045, 1062, 1070, 1093, 1115, 1120, 1129, 1189, 1204, 1215, 1245, 1261, 1310, 1337, 1350, 1403, 1409, 1423, 1426, 1436, 1438, 1474, 1485, 1488, 1489, 1495, 1504, 1516, 1582, 1591, 1767, 1800, 2680, 3051, 3080, 3090, 3130, 3136, 3157, 3168, 3188, 3277, 3622
Zero-point energy: 146.0 kcal/mol
Entropy at 298.15 K (vibrations below 60 cm^-1 counted as 60): 660.3 J/(mol K)
Rotational constants (GHz): 0.253, 0.223, 0.171

CCOC(=O)c1ccc(SC)cn1, C9H11NO2S

Harmonic vibrations (cm^-1): 28, 54, 70, 81, 88, 134, 178, 235, 257, 259, 286, 302, 347, 388, 412, 482, 498, 529, 642, 712, 744, 764, 798, 816, 868, 877, 906, 943, 977, 990, 991, 1035, 1064, 1123, 1146, 1150, 1180, 1188, 1271, 1305, 1325, 1350, 1358, 1398, 1410, 1438, 1478, 1494, 1495, 1505, 1507, 1527, 1600, 1619, 1765, 3047, 3054, 3067, 3110, 3135, 3138, 3144, 3153, 3161, 3211, 3226
Zero-point energy: 118.4 kcal/mol
Entropy at 298.15 K (vibrations below 60 cm^-1 counted as 60): 484.7 J/(mol K)
Rotational constants (GHz): 2.337, 0.280, 0.251